Bonds broken and formed (computed, gas phase, 298.15 K, bond dissociation enthalpies in kcal/mol, ±0.5 kcal/mol)

OCc1ccc(C(F)(F)F)[nH]1 + hydrogen ([H][H]) -> OCc1ccc[nH]1 + fluoroform (FC(F)F): ΔH -5.4 kcal/mol
  broken: C-C in OCc1ccc(C(F)(F)F)[nH]1 116.7, H-H in hydrogen ([H][H]) 104.1
  formed: C-H in OCc1ccc[nH]1 119.6, C-H in fluoroform (FC(F)F) 106.6

OCc1ccc(C2CC2)[nH]1 + hydrogen fluoride (F) -> OCF + c1c[nH]c(C2CC2)c1: ΔH 8.1 kcal/mol
  broken: C-C in OCc1ccc(C2CC2)[nH]1 107.9, F-H in hydrogen fluoride (F) 136.3
  formed: C-F in OCF 116.6, C-H in c1c[nH]c(C2CC2)c1 119.5

OCc1ccc(O)[nH]1 + hydrogen peroxide (OO) -> water (O) + Oc1ccc(C(O)O)[nH]1: ΔH -72.4 kcal/mol
  broken: H-C in OCc1ccc(O)[nH]1 83.9, O-O in hydrogen peroxide (OO) 50.1
  formed: H-O in water (O) 118.6, C-O in Oc1ccc(C(O)O)[nH]1 87.8

Oc1ccc(O)[nH]1 + hydrogen sulfide (S) -> Oc1cc(S)c(O)[nH]1 + hydrogen ([H][H]): ΔH 8.5 kcal/mol
  broken: C-H in Oc1ccc(O)[nH]1 119.7, S-H in hydrogen sulfide (S) 90.9
  formed: C-S in Oc1cc(S)c(O)[nH]1 98.0, H-H in hydrogen ([H][H]) 104.1